**Dissociation curves of formaldehyde (C=O) and hydroxylamine (NO), O···H, calculated (gas phase, molecules kept rigid in the shapes that they have in contact, zero with the same shapes far apart, ±0.004 eV)**

distance (Å)	energy (eV)
1.53	-0.046
1.73	-0.239
1.93	-0.280
2.13	-0.259
2.33	-0.220
2.63	-0.160
2.93	-0.113
3.43	-0.064
3.93	-0.037
4.93	-0.015
5.93	-0.006
7.93	-0.002